Proton affinities (calculated, isolated molecules, 298.15 K, ±0.5 kcal/mol)

CC(C)c1cscc1C(=O)O

| ion formed | atom | proton affinity (kcal/mol) |
| --- | --- | --- |
| CC(C)c1cscc1C(O)=[OH+] | O | 201.6 |

CC(C)c1cscc1C(N)=O

| ion formed | atom | proton affinity (kcal/mol) |
| --- | --- | --- |
| CC(C)c1cscc1C(N)=[OH+] | O | 215.1 |

CC(C)c1cscc1N

| ion formed | atom | proton affinity (kcal/mol) |
| --- | --- | --- |
| CC(C)c1cscc1[NH3+] | N | 212.4 |

CC(C)c1cscc1N(C)C

| ion formed | atom | proton affinity (kcal/mol) |
| --- | --- | --- |
| CC(C)c1cscc1[NH+](C)C | N | 226.8 |